Relaxed molecules: computed positions (pm); atoms in the order of the SMILES, hydrogens last

**C=C[C@@H](O/C=C/N(C)C)c1ccc(N)cc1**

atom x y z
C1 -216.4 176.0 319.7
C2 -162.4 55.9 300.3
C3 -133.7 -4.5 166.2
O4 -175.9 87.6 65.9
C5 -171.9 33.9 -60.8
C6 -116.1 103.5 -160.3
N7 -120.2 72.0 -296.1
C8 -175.7 -57.5 -327.8
C9 5.1 98.0 -364.7
C10 12.3 -39.6 150.5
C11 52.9 -168.8 119.7
C12 187.3 -199.5 101.3
C13 284.2 -100.0 112.6
N14 419.9 -130.7 99.7
C15 243.7 30.3 143.4
C16 109.7 59.6 162.2
H17 -244.9 238.3 236.3
H18 -233.2 213.2 419.8
H19 -133.8 -5.8 384.7
H20 -192.1 -96.9 155.8
H21 -221.3 -61.7 -72.9
H22 -66.6 196.8 -136.5
H23 -176.5 -70.1 -435.8
H24 -118.0 -139.8 -283.2
H25 -278.2 -63.5 -291.4
H26 83.9 27.0 -336.2
H27 39.2 198.5 -340.8
H28 -10.7 91.4 -472.2
H29 -21.2 -246.9 109.1
H30 217.1 -300.9 77.9
H31 477.1 -52.9 71.1
H32 438.5 -212.0 43.4
H33 318.3 108.2 153.3
H34 79.4 160.8 185.8

Bonds of each atom but hydrogen, with their lengths:
C1: C2 133.1, H17 107.9, H18 108.1
C2: C1 133.1, C3 149.8, H19 108.4
C3: C2 149.8, O4 142.6, C10 151.0, H20 109.8
O4: C3 142.6, C5 137.7
C5: O4 137.7, C6 133.6, H21 108.3
C6: C5 133.6, N7 139.5, H22 108.3
N7: C6 139.5, C8 144.4, C9 145.2
C8: N7 144.4, H23 108.7, H24 110.0, H25 108.9
C9: N7 145.2, H26 109.8, H27 108.8, H28 108.9
C10: C3 151.0, C11 138.9, C16 139.5
C11: C10 138.9, C12 139.1, H29 108.2
C12: C11 139.1, C13 139.3, H30 108.2
C13: C12 139.3, N14 139.7, C15 139.9
N14: C13 139.7, H31 100.7, H32 100.6
C15: C13 139.9, C16 138.4, H33 108.3
C16: C10 139.5, C15 138.4, H34 108.2

Double bonds: C1=C2, C5=C6
Aromatic bonds: C10:C11, C10:C16, C11:C12, C12:C13, C13:C15, C15:C16

Angles: C1–C2–C3 125°, C2–C3–O4 108°, C2–C3–C10 112°, O4–C3–C10 111°, C3–O4–C5 113°, O4–C5–C6 120°, C5–C6–N7 127°, C6–N7–C8 115°, C6–N7–C9 113°, C8–N7–C9 113°, C3–C10–C11 121°, C3–C10–C16 120°, C11–C10–C16 118°, C10–C11–C12 121°, C11–C12–C13 120°, C12–C13–N14 121°, C12–C13–C15 119°, N14–C13–C15 120°, C13–C15–C16 120°, C10–C16–C15 121°

**O=[N+]([O-])[C@@H](F)Cc1ccncc1**

atom x y z
O1 -111.0 253.4 110.5
N2 -60.4 157.1 166.3
O3 -115.8 77.7 238.8
C4 87.0 138.9 136.6
F5 133.5 39.0 214.3
C6 105.2 107.7 -10.8
C7 28.6 -14.1 -54.1
C8 -98.5 -2.6 -109.5
C9 -166.8 -118.2 -145.8
N10 -117.6 -241.2 -130.8
C11 4.2 -251.3 -77.2
C12 80.5 -142.1 -37.6
H13 133.4 232.8 165.8
H14 212.3 93.6 -26.0
H15 73.8 195.3 -67.2
H16 -143.9 94.4 -124.3
H17 -265.7 -111.4 -189.1
H18 42.8 -351.7 -65.4
H19 178.5 -157.1 5.5

Bonds of each atom but hydrogen, with their lengths:
O1: N2 122.3
N2: O1 122.3, O3 121.0, C4 151.5
O3: N2 121.0
C4: N2 151.5, F5 134.8, C6 151.8, H13 108.7
F5: C4 134.8
C6: C4 151.8, C7 150.3, H14 109.1, H15 108.8
C7: C6 150.3, C8 139.1, C12 139.1
C8: C7 139.1, C9 139.1, H16 108.1
C9: C8 139.1, N10 133.3, H17 108.2
N10: C9 133.3, C11 133.5
C11: N10 133.5, C12 139.0, H18 108.2
C12: C7 139.1, C11 139.0, H19 108.1

Double bond: O1=N2
Aromatic bonds: C7:C8, C7:C12, C8:C9, C9:N10, N10:C11, C11:C12

Angles: O1–N2–O3 127°, O1–N2–C4 114°, O3–N2–C4 119°, N2–C4–F5 108°, N2–C4–C6 109°, F5–C4–C6 111°, C4–C6–C7 113°, C6–C7–C8 121°, C6–C7–C12 121°, C8–C7–C12 118°, C7–C8–C9 119°, C8–C9–N10 124°, C9–N10–C11 117°, N10–C11–C12 124°, C7–C12–C11 119°

**FC(F)(F)OC1=C[C@@H](S)C1**

atom x y z
F1 -168.1 -197.3 129.6
C2 -204.6 -69.5 126.8
F3 -271.3 -49.4 13.5
F4 -285.4 -46.3 228.1
O5 -98.7 14.2 139.0
C6 -2.6 6.4 42.1
C7 18.9 -65.0 -68.9
C8 151.6 4.0 -91.7
S9 174.1 94.2 -246.6
C10 122.8 87.6 37.7
H11 -33.7 -141.8 -122.9
H12 239.0 -60.3 -82.8
H13 56.0 157.2 -242.8
H14 109.5 194.0 19.1
H15 192.5 72.1 119.9

Bonds of each atom but hydrogen, with their lengths:
F1: C2 132.9
C2: F1 132.9, F3 133.0, F4 131.6, O5 135.5
F3: C2 133.0
F4: C2 131.6
O5: C2 135.5, C6 136.7
C6: O5 136.7, C7 133.7, C10 149.5
C7: C6 133.7, C8 151.3, H11 107.6
C8: C7 151.3, S9 180.7, C10 156.7, H12 108.9
S9: C8 180.7, H13 133.9
C10: C6 149.5, C8 156.7, H14 108.8, H15 108.9

Double bond: C6=C7

Angles: F1–C2–F3 108°, F1–C2–F4 109°, F1–C2–O5 112°, F3–C2–F4 109°, F3–C2–O5 112°, F4–C2–O5 108°, C2–O5–C6 117°, O5–C6–C7 137°, O5–C6–C10 125°, C7–C6–C10 98°, C6–C7–C8 91°, C7–C8–S9 118°, C7–C8–C10 88°, S9–C8–C10 118°, C6–C10–C8 84°

**CC#CCOC(=O)OCc1ccco1**

atom x y z
C1 -120.2 136.9 360.1
C2 -165.5 156.1 222.8
C3 -202.5 170.5 109.0
C4 -246.0 187.8 -29.2
O5 -136.3 176.3 -121.3
C6 -98.8 50.7 -146.3
O7 -152.6 -48.6 -104.9
O8 7.5 55.1 -226.4
C9 62.9 -74.6 -257.4
C10 148.7 -125.8 -148.4
C11 124.5 -204.0 -40.1
C12 248.5 -214.2 30.4
C13 337.9 -141.4 -40.7
O14 279.4 -86.6 -150.1
H15 -150.2 220.7 422.7
H16 -11.7 129.3 363.2
H17 -162.0 45.6 401.9
H18 -284.5 288.0 -45.4
H19 -322.2 114.5 -54.6
H20 121.5 -58.0 -347.3
H21 -18.2 -144.0 -277.2
H22 29.2 -246.3 -14.0
H23 268.2 -268.4 121.2
H24 442.4 -119.9 -27.7

Bonds of each atom but hydrogen, with their lengths:
C1: C2 145.8, H15 108.8, H16 108.8, H17 108.8
C2: C1 145.8, C3 120.5
C3: C2 120.5, C4 145.9
C4: C3 145.9, O5 143.7, H18 108.6, H19 108.7
O5: C4 143.7, C6 133.4
C6: O5 133.4, O7 120.3, O8 133.2
O7: C6 120.3
O8: C6 133.2, C9 144.4
C9: O8 144.4, C10 147.9, H20 108.6, H21 108.6
C10: C9 147.9, C11 135.8, O14 136.5
C11: C10 135.8, C12 143.0, H22 107.5
C12: C11 143.0, C13 135.5, H23 107.6
C13: C12 135.5, O14 135.6, H24 107.5
O14: C10 136.5, C13 135.6

Double bond: C6=O7
Triple bond: C2#C3
Aromatic bonds: C10:C11, C10:O14, C11:C12, C12:C13, C13:O14

Angles: C1–C2–C3 179°, C2–C3–C4 179°, C3–C4–O5 112°, C4–O5–C6 114°, O5–C6–O7 126°, O5–C6–O8 108°, O7–C6–O8 126°, C6–O8–C9 114°, O8–C9–C10 112°, C9–C10–C11 133°, C9–C10–O14 117°, C11–C10–O14 110°, C10–C11–C12 106°, C11–C12–C13 106°, C12–C13–O14 111°, C10–O14–C13 107°